## Computed bonds broken and formed (gas phase, 298.15 K, bond dissociation enthalpies in kJ/mol, machine-learned potential, ±1.9 kJ/mol)

CC(C)C1OCOO1 + Cl -> CC(C)(Cl)C1OCOO1 + [H][H]; broken C-H in CC(C)C1OCOO1 406.7, Cl-H in Cl 431.1; formed C-Cl in CC(C)(Cl)C1OCOO1 346.4, H-H in [H][H] 435.4; ΔH 837.8 - 781.8 = 56.0 kJ/mol

CCC1OCOO1 + F -> FCC1OCOO1 + C; broken C-C in CCC1OCOO1 383.5, F-H in F 570.3; formed C-F in FCC1OCOO1 468.6, C-H in C 438.0; ΔH 953.8 - 906.6 = 47.2 kJ/mol

CSC1OCOO1 + C -> CC + SC1OCOO1; broken C-S in CSC1OCOO1 323.1, C-H in C 438.0; formed C-C in CC 376.5, S-H in SC1OCOO1 373.5; ΔH 761.1 - 750.0 = 11.1 kJ/mol